Torsional profiles, calculated (isolated molecules, the rest relaxed at each angle, atoms numbered as in the SMILES, hydrogens last, ±0.1 kcal/mol)

**CC(=O)c1cnco1**

| C1-C2-C4-C5 angle (degrees) | energy (kcal/mol) |
| --- | --- |
| 0 | 0.7 |
| 30 | 1.8 |
| 60 | 5.0 |
| 90 | 8.1 |
| 120 | 4.3 |
| 150 | 1.1 |
| 180 | 0.0 |
| 210 | 1.1 |
| 240 | 4.3 |
| 270 | 8.1 |
| 300 | 5.0 |
| 330 | 1.8 |

**O=S1(=O)CCC=C1O**

| C6-C7-O8-H14 angle (degrees) | energy (kcal/mol) |
| --- | --- |
| 0 | 2.9 |
| 30 | 3.4 |
| 60 | 4.3 |
| 90 | 4.2 |
| 120 | 1.9 |
| 150 | 0.1 |
| 180 | 0.4 |
| 210 | 0.1 |
| 240 | 1.9 |
| 270 | 4.2 |
| 300 | 4.3 |
| 330 | 3.4 |

**[C-]#[N+]CCC(C)=O**

| C3-C4-C5-C6 angle (degrees) | energy (kcal/mol) |
| --- | --- |
| 0 | 2.5 |
| 30 | 1.8 |
| 60 | 2.0 |
| 90 | 1.2 |
| 120 | 0.3 |
| 150 | 0.0 |
| 180 | 0.4 |
| 210 | 0.0 |
| 240 | 0.3 |
| 270 | 1.2 |
| 300 | 2.0 |
| 330 | 1.8 |

**CC(C)C1=CC(=O)OC1=O**

| C1-C2-C4-C5 angle (degrees) | energy (kcal/mol) |
| --- | --- |
| 0 | 0.2 |
| 30 | 0.4 |
| 60 | 1.3 |
| 90 | 0.5 |
| 120 | 0.1 |
| 150 | 2.1 |
| 180 | 3.7 |
| 210 | 2.1 |
| 240 | 0.1 |
| 270 | 0.5 |
| 300 | 1.3 |
| 330 | 0.4 |

**O=C1NC[C@@H]1c1ccc([N+](=O)[O-])cc1**

| C8-C9-N10-O11 angle (degrees) | energy (kcal/mol) |
| --- | --- |
| 0 | 0.0 |
| 30 | 0.9 |
| 60 | 3.7 |
| 90 | 5.6 |
| 120 | 3.6 |
| 150 | 0.9 |
| 180 | 0.0 |
| 210 | 0.9 |
| 240 | 3.7 |
| 270 | 5.6 |
| 300 | 3.7 |
| 330 | 0.9 |

**CP(C)c1cc[nH]n1**

| C1-P2-C4-C5 angle (degrees) | energy (kcal/mol) |
| --- | --- |
| 0 | 0.7 |
| 30 | 0.6 |
| 60 | 0.4 |
| 90 | 0.2 |
| 120 | 0.0 |
| 150 | 0.1 |
| 180 | 0.3 |
| 210 | 0.1 |
| 240 | 0.0 |
| 270 | 0.2 |
| 300 | 0.4 |
| 330 | 0.6 |